## Geometry of Nc1cnc(Cc2ccccc2)nc1, C11H11N3 (calculated, isolated molecules, Å, at the energy minimum)

Rotational constants (GHz): 1.646, 0.363, 0.354

25
Nc1cnc(Cc2ccccc2)nc1
C 1.9346 -1.4052 0.4057
N -1.9582 0.3141 0.0399
H 3.5034 -2.1075 -2.5166
C -0.9920 0.0363 0.9195
H -3.1263 1.8057 -0.7697
N -0.3831 0.9304 1.7033
C 0.6121 -1.6245 0.0231
C 2.9721 -1.5779 -0.5039
H -2.6404 4.1707 -0.2360
H -0.1784 -1.5860 2.0125
H -0.2824 2.9187 2.2340
C -0.7745 2.1963 1.5918
C -1.7687 2.6010 0.7045
C 0.3448 -2.0149 -1.2882
H 3.9934 -1.4073 -0.1929
C 1.3805 -2.1890 -2.1994
H -1.3523 -2.0451 0.7635
H 1.1591 -2.4953 -3.2123
C -2.3373 1.5847 -0.0588
C -0.5167 -1.3883 0.9973
N -2.2180 3.9184 0.6422
H 2.1473 -1.0915 1.4191
H -0.6806 -2.1759 -1.5943
C 2.6977 -1.9707 -1.8095
H -1.5360 4.6025 0.9253